Binding of pairs of molecules (calculated, isolated molecules, best geometry found, against the relaxed molecules far apart, ±0.4 kJ/mol)

| pair | binding energy (kJ/mol) | closest contact |
| --- | --- | --- |
| ClC1=NCCO1 with ammonia, N | 19.3 | H···H 2.68 Å |
| O=C[C@@H](O)CO with ammonia, N | 36.3 | H···N 1.87 Å |
| O=C[C@@H]1N[C@@H]1F with ethylene, C=C | 9.4 | N···H 2.78 Å |